Interaction energies (computed, isolated molecules, molecules kept rigid in the shapes that they have in contact, zero with the same shapes far apart, from a machine-learned potential, ±0.1 kcal/mol)

C[C@@H](O)Cl and CBr (bromomethane), H···Br:

distance (Å),interaction energy (kcal/mol)
2.11,-2.6
2.31,-5.2
2.51,-5.7
2.71,-5.4
2.91,-4.8
3.21,-3.7
3.51,-2.8
4.01,-1.7
4.51,-1.1
5.51,-0.5
6.51,-0.3
8.51,-0.1

O=C[C@@H](Br)C[SiH3] and CNC(C)=O (N-methylacetamide), Si···O:

distance (Å),interaction energy (kcal/mol)
2.90,-8.1
3.10,-9.5
3.30,-9.8
3.50,-9.6
3.70,-9.0
4.00,-7.8
4.30,-6.6
4.80,-4.8
5.30,-3.4
6.30,-1.7
7.30,-0.9
9.30,-0.3